# Car of single atoms of C, H and S, C18H4S4, calculated

Start (Å):
C -5.27 0.07 0.04
C -3.65 -0.10 -0.05
C -2.10 -0.03 -0.10
C -0.59 0.10 -0.02
C 0.94 0.06 0.03
C 2.45 -0.08 -0.08
C 3.99 -0.07 -0.00
C 5.14 0.28 -0.04
C 5.17 1.82 -0.00
C 3.90 2.10 0.02
C 2.54 2.24 0.04
C 1.82 3.77 -0.02
C 0.63 4.07 -0.01
C -1.06 4.14 0.04
C -2.33 3.77 0.01
C -2.91 2.48 0.06
C -4.14 1.97 -0.11
C -5.22 1.53 0.05
S -1.65 -1.71 -0.05
S -4.55 -1.61 -0.00
S -3.80 -2.87 -0.02
S -2.43 -2.84 -0.06
H 4.60 -1.57 -0.08
H 1.66 -1.55 -0.08
H 2.36 -2.88 -0.12
H 3.79 -2.87 0.15

Relaxed: C18H2S4 and H2 (hydrogen)
Energy released: 1537 kcal/mol, ±2%

* * *

# Car of single atoms of H and Li, H14Li12

Start (Å):
Li (-5.00, 0.00, 0.05); H (-3.44, -0.01, -0.06); Li (-1.99, 0.12, -0.01); Li (-0.54, 0.03, -0.06); H (0.95, -0.07, 0.05); H (2.35, 0.01, 0.09); Li (3.85, 0.11, 0.02); Li (4.94, 0.24, -0.08); H (4.91, 1.77, -0.10); H (3.60, 1.95, -0.00); H (2.41, 2.13, 0.03); Li (1.73, 3.36, 0.00); H (0.48, 3.92, -0.01); H (-0.95, 3.96, 0.06); H (-2.25, 3.60, -0.07); Li (-2.73, 2.22, -0.02); Li (-3.97, 1.97, -0.06); Li (-4.99, 1.47, 0.02); Li (-1.57, -1.47, 0.01); H (-4.46, -1.44, 0.09); H (-3.66, -2.58, -0.01); H (-2.21, -2.69, -0.07); Li (4.44, -1.42, -0.00); H (1.61, -1.48, -0.06); H (2.14, -2.78, 0.04); Li (3.59, -2.74, 0.16)

Relaxed: H2Li5, HLi4, HLi3 and 5 H2
Energy released: 38.6 eV, ±2%

Heated to 2200 K, 1.5 ps at each temperature: H2Li4, HLi2, 2 Li2, 5 H2 (hydrogen), HLi and Li

* * *

# Cube of single atoms of Be and O, Be9O10

Start (Å):
O (0.03, 0.06, 0.03); Be (1.66, -0.03, -0.03); O (3.32, 0.01, -0.01); Be (3.45, 1.53, -0.01); O (3.56, 3.08, 0.08); Be (2.23, 3.48, -0.09); O (0.57, 3.57, 0.06); Be (0.09, 2.36, -0.07); O (-0.00, 0.04, 2.54); Be (2.41, -0.03, 3.49); O (3.36, 0.50, 3.61); Be (3.51, 2.25, 3.48); O (3.15, 3.58, 3.58); Be (1.39, 3.48, 3.48); O (0.01, 3.21, 3.58); Be (0.01, 1.76, 3.56); O (3.52, 0.02, 1.78); Be (3.53, 3.51, 1.71); O (0.04, 3.61, 1.75)

Relaxed: Be9O10
Energy released: 34.7 eV, ±2%

* * *

# Pair of linked rings of single atoms of C and O, C15O9

Start (Å):
C (2.59, -0.00, 0.06); O (2.23, 1.29, -0.06); C (1.34, 2.26, -0.11); O (-0.03, 2.65, 0.04); C (-1.31, 2.28, -0.02); O (-2.29, 1.32, -0.02); C (-2.58, 0.03, -0.08); C (-2.25, -1.30, -0.09); C (-1.41, -2.36, -0.01); O (-0.06, -2.60, -0.03); C (1.25, -2.25, 0.09); O (2.26, -1.25, -0.14); C (5.47, 0.07, 0.06); O (4.99, 0.09, 1.38); O (4.17, -0.02, 2.26); C (2.71, 0.00, 2.58); C (1.39, 0.03, 2.32); C (0.37, 0.05, 1.14); C (0.04, 0.01, -0.10); C (0.40, -0.03, -1.35); O (1.32, -0.07, -2.29); C (2.72, 0.13, -2.57); O (4.00, 0.05, -2.18); C (4.97, 0.01, -1.20)

Relaxed: C5O2, C3O2, C3O and 4 CO (carbon monoxide)
Energy released: 3980 kJ/mol, ±2%

Heated to 2200 K, 1.5 ps at each temperature: C5O2, C3O, C2O and 5 CO (carbon monoxide)